## Computed bond dissociation enthalpy by substituent (gas phase, 298.15 K, machine-learned potential, ±0.5 kcal/mol)

substituent	molecule	product	bond dissociation enthalpy (kcal/mol)
methylthio	CCC(N)CSC	[CH2]C + CSC[CH]N	80.5
amino	CCC(N)CN	[CH2]C + N[CH]CN	80.7
isopropyl	CCC(N)CC(C)C	[CH2]C + CC(C)C[CH]N	81.4
cyclopropyl	CCC(N)CC1CC1	[CH2]C + N[CH]CC1CC1	81.5
benzyl	CCC(N)CCc1ccccc1	[CH2]C + N[CH]CCc1ccccc1	82.1
methyl	CCC(N)CC	[CH2]C + CC[CH]N	82.1
carbamoyl	CCC(N)CC(N)=O	[CH2]C + N[CH]CC(N)=O	82.5
hydroxy	CCC(N)CO	[CH2]C + N[CH]CO	83.6

substituent	molecule	product	bond dissociation enthalpy (kcal/mol)
acetyl	CC(=O)c1cncc(F)c1	CC(=O)c1[c]ncc(F)c1 + [H]	107.5
vinyl	C=Cc1cncc(F)c1	C=Cc1[c]ncc(F)c1 + [H]	107.6
hydroxymethyl	OCc1cncc(F)c1	OCc1[c]ncc(F)c1 + [H]	107.8
ethyl	CCc1cncc(F)c1	CCc1[c]ncc(F)c1 + [H]	108.0
ethynyl	C#Cc1cncc(F)c1	C#Cc1[c]ncc(F)c1 + [H]	109.4
methylsulfonyl	CS(=O)(=O)c1cncc(F)c1	CS(=O)(=O)c1[c]ncc(F)c1 + [H]	109.6
cyano	N#Cc1cncc(F)c1	N#Cc1[c]ncc(F)c1 + [H]	109.9
nitro	O=[N+]([O-])c1cncc(F)c1	O=[N+]([O-])c1[c]ncc(F)c1 + [H]	110.5

substituent	molecule	product	bond dissociation enthalpy (kcal/mol)
dimethylamino	CN(C)c1cccc(OP(=O)(O)O)c1	CN(C)c1c[c]cc(OP(=O)(O)O)c1 + [H]	112.5
cyclopropyl	O=P(O)(O)Oc1cccc(C2CC2)c1	O=P(O)(O)Oc1c[c]cc(C2CC2)c1 + [H]	112.8
hydroxymethyl	O=P(O)(O)Oc1cccc(CO)c1	O=P(O)(O)Oc1c[c]cc(CO)c1 + [H]	112.8
carboxymethyl	O=C(O)Cc1cccc(OP(=O)(O)O)c1	O=C(O)Cc1c[c]cc(OP(=O)(O)O)c1 + [H]	113.1
2-thienyl	O=P(O)(O)Oc1cccc(-c2cccs2)c1	O=P(O)(O)Oc1c[c]cc(-c2cccs2)c1 + [H]	113.1
carboxy	O=C(O)c1cccc(OP(=O)(O)O)c1	O=C(O)c1c[c]cc(OP(=O)(O)O)c1 + [H]	113.3
trifluoromethoxy	O=P(O)(O)Oc1cccc(OC(F)(F)F)c1	O=P(O)(O)Oc1c[c]cc(OC(F)(F)F)c1 + [H]	113.4
fluoro	O=P(O)(O)Oc1cccc(F)c1	O=P(O)(O)Oc1c[c]cc(F)c1 + [H]	113.4